Bonds broken and formed (computed, gas phase, 298.15 K, bond dissociation enthalpies in kJ/mol, from a machine-learned potential, ±2 kJ/mol):

COC(CCCl)(OC)B(O)O + F -> CF + COC(O)(CCCl)B(O)O: ΔH 19 kJ/mol
  broken: C-O in COC(CCCl)(OC)B(O)O 319, F-H in F 570
  formed: C-F in CF 461, O-H in COC(O)(CCCl)B(O)O 409

OC(O)CCl + N -> NCCl + OCO: ΔH 41 kJ/mol
  broken: C-C in OC(O)CCl 375, N-H in N 449
  formed: C-N in NCCl 372, C-H in OCO 411